Electron affinities of radicals (calculated, gas phase, 298.15 K, from a machine-learned potential, ±0.4 kcal/mol)

{"radical": "[CH2]C(=O)CC(=O)CC#N", "anion": "[CH2-]C(=O)CC(=O)CC#N", "electron_affinity_kcal_per_mol": 62.1}
{"radical": "CC(=O)[CH]C(=O)CC#N", "anion": "CC(=O)[CH-]C(=O)CC#N", "electron_affinity_kcal_per_mol": 78.1}
{"radical": "CC(=O)CC(=O)[CH]C#N", "anion": "CC(=O)CC(=O)[CH-]C#N", "electron_affinity_kcal_per_mol": 72.8}
{"radical": "CSC[N]C(=O)CCl", "anion": "CSC[N-]C(=O)CCl", "electron_affinity_kcal_per_mol": 74.9}
{"radical": "CSCNC(=O)[CH]Cl", "anion": "CSCNC(=O)[CH-]Cl", "electron_affinity_kcal_per_mol": 46.1}
{"radical": "N#C[CH]CCCO", "anion": "N#C[CH-]CCCO", "electron_affinity_kcal_per_mol": 34.1}
{"radical": "N#CCCCC[O]", "anion": "N#CCCCC[O-]", "electron_affinity_kcal_per_mol": 54.0}
{"radical": "CC([O])C(O)[SiH3]", "anion": "CC([O-])C(O)[SiH3]", "electron_affinity_kcal_per_mol": 62.9}
{"radical": "CC(O)C([O])[SiH3]", "anion": "CC(O)C([O-])[SiH3]", "electron_affinity_kcal_per_mol": 54.8}
{"radical": "CN(C=O)C[O]", "anion": "CN(C=O)C[O-]", "electron_affinity_kcal_per_mol": 62.2}